**Bond dissociation enthalpies, calculated (gas phase, 298.15 K, from a machine-learned potential, ±2 kJ/mol)**

CS(=O)(=O)C=CC#N:

| bond | radicals formed | bond dissociation enthalpy (kJ/mol) |
| --- | --- | --- |
| C-S | methyl radical ([CH3]) + N#CC=C[S](=O)=O | 306 |
| C-S | C[S](=O)=O + [CH]=CC#N | 333 |
| C-C | [CH]=CS(C)(=O)=O + [C]#N | 537 |
| C-H | [CH2]S(=O)(=O)C=CC#N + hydrogen atom ([H]) | 450 |
| C-H | CS(=O)(=O)[C]=CC#N + hydrogen atom ([H]) | 483 |
| C-H | CS(=O)(=O)C=[C]C#N + hydrogen atom ([H]) | 449 |

N#CCC(=O)NCC=O:

| bond | radicals formed | bond dissociation enthalpy (kJ/mol) |
| --- | --- | --- |
| C-C | [C]#N + [CH2]C(=O)NCC=O | 483 |
| C-C | [CH2]C#N + O=[C]NCC=O | 336 |
| C-N | N#CC[C]=O + [NH]CC=O | 422 |
| C-N | N#CCC([NH])=O + [CH2]C=O | 386 |
| C-C | [CH2]NC(=O)CC#N + formyl radical ([CH]=O) | 322 |
| C-H | N#C[CH]C(=O)NCC=O + hydrogen atom ([H]) | 382 |
| N-H | N#CCC(=O)[N]CC=O + hydrogen atom ([H]) | 464 |
| C-H | N#CCC(=O)N[CH]C=O + hydrogen atom ([H]) | 342 |
| C-H | N#CCC(=O)NC[C]=O + hydrogen atom ([H]) | 381 |